Computed electron affinities of radicals (gas phase, 298.15 K, ±0.5 kcal/mol)

radical,anion,electron affinity (kcal/mol)
C=CC(COC)[N]C=COC,C=CC(COC)[N-]C=COC,27.6
CSC1C[C](C(C)C)C(=O)O1,CSC1C[C-](C(C)C)C(=O)O1,41.8
CC(=O)O[CH]C(=O)[Si](C)(C)C,CC(=O)O[CH-]C(=O)[Si](C)(C)C,52.8
[CH2]C(=O)OCC(=O)[Si](C)(C)C,[CH2-]C(=O)OCC(=O)[Si](C)(C)C,55.3